Calculated reaction enthalpies from bond strengths (gas phase, 298.15 K, bond dissociation enthalpies in kcal/mol, machine-learned potential, ±0.5 kcal/mol)

C#CCN=CCC(C)=O + F → CC(=O)CF + C#CCN=C
Broken: C-C in C#CCN=CCC(C)=O 84.6, F-H in F 136.3
Formed: C-F in CC(=O)CF 104.7, C-H in C#CCN=C 97.6
ΔH = 220.9 - 202.3 = 18.6 kcal/mol

C#CCN=CCC(N)=O + CCl → CCN=CCC(N)=O + C#CCl
Broken: C-C in C#CCN=CCC(N)=O 110.9, C-Cl in CCl 83.6
Formed: C-C in CCN=CCC(N)=O 79.1, C-Cl in C#CCl 109.6
ΔH = 194.5 - 188.7 = 5.8 kcal/mol

C#CCN=CCC=O + S → C#CS + CN=CCC=O
Broken: C-C in C#CCN=CCC=O 110.9, S-H in S 90.9
Formed: C-S in C#CS 107.5, C-H in CN=CCC=O 89.2
ΔH = 201.8 - 196.7 = 5.1 kcal/mol